Tautomers (computed, isolated molecules, 298.15 K, ±0.7 kcal/mol)

tautomer A,tautomer B,ΔH (A to B) (kcal/mol),ΔG (A to B) (kcal/mol)
COC(=O)C1CCCCC1C1CC1,COC(O)=C1CCCCC1C1CC1,30.2,29.8
CC(=O)Oc1cnc(Cc2ccccc2)nc1,CC(=O)OC1=CNC(=Cc2ccccc2)N=C1,21.0,20.9
CC(=O)Oc1cnc(Cc2ccccc2)nc1,C=C(O)Oc1cnc(Cc2ccccc2)nc1,26.1,26.7
CC(=O)Oc1cnc(Cc2ccccc2)nc1,C=C(O)OC1=CNC(=Cc2ccccc2)N=C1,45.3,45.7
CC(=O)Oc1csc(CO)n1,C=C(O)Oc1csc(CO)n1,25.2,26.0